Calculated bonds broken and formed (isolated molecules, 298.15 K, bond dissociation enthalpies in kJ/mol, from a machine-learned potential, ±2 kJ/mol)

O=S(=O)(CF)NCc1ccccc1 + CCl (chloromethane) -> CS(=O)(=O)NCc1ccccc1 + FCCl; broken S-C in O=S(=O)(CF)NCc1ccccc1 295.4, C-Cl in CCl (chloromethane) 349.7; formed S-C in CS(=O)(=O)NCc1ccccc1 313.5, C-Cl in FCCl 355.1; ΔH 645.1 - 668.6 = -23.5 kJ/mol

C#CC1CCCC1=O + OO (hydrogen peroxide) -> O=C1CCCC1O + C#CO (hydroxyacetylene); broken C-C in C#CC1CCCC1=O 480.0, O-O in OO (hydrogen peroxide) 209.5; formed C-O in O=C1CCCC1O 366.3, C-O in C#CO (hydroxyacetylene) 512.3; ΔH 689.5 - 878.6 = -189.1 kJ/mol